**Computed effects of one substituent (gas phase, 298.15 K, ±0.5 kcal/mol)**

Bond dissociation enthalpy

| substituent | molecule | product | bond dissociation enthalpy (kcal/mol) |
| --- | --- | --- | --- |
| dimethylamino | CN(C)c1ccc(N[N+](=O)[O-])cc1 | CN(C)c1c[c]c(N[N+](=O)[O-])cc1 + [H] | 113.2 |
| acetyl | CC(=O)c1ccc(N[N+](=O)[O-])cc1 | CC(=O)c1c[c]c(N[N+](=O)[O-])cc1 + [H] | 113.4 |
| phenyl | O=[N+]([O-])Nc1ccc(-c2ccccc2)cc1 | O=[N+]([O-])Nc1[c]cc(-c2ccccc2)cc1 + [H] | 113.6 |
| H | O=[N+]([O-])Nc1ccccc1 (nitroaminobenzene) | O=[N+]([O-])Nc1[c]cccc1 + [H] | 113.6 |
| methylsulfonyl | CS(=O)(=O)c1ccc(N[N+](=O)[O-])cc1 | CS(=O)(=O)c1c[c]c(N[N+](=O)[O-])cc1 + [H] | 114.2 |
| nitro | O=[N+]([O-])Nc1ccc([N+](=O)[O-])cc1 | O=[N+]([O-])Nc1[c]cc([N+](=O)[O-])cc1 + [H] | 114.2 |
| cyano | N#Cc1ccc(N[N+](=O)[O-])cc1 | N#Cc1c[c]c(N[N+](=O)[O-])cc1 + [H] | 114.3 |
| fluoro | O=[N+]([O-])Nc1ccc(F)cc1 | O=[N+]([O-])Nc1[c]cc(F)cc1 + [H] | 114.7 |

Deprotonation enthalpy

| substituent | molecule | product | deprotonation enthalpy (kcal/mol) |
| --- | --- | --- | --- |
| nitro | CC(=O)CC(N)C[N+](=O)[O-] | CC(=O)CC(N)[CH-][N+](=O)[O-] | 349.7 |
| formyl | CC(=O)CC(N)CC=O | CC(=O)CC(N)[CH-]C=O | 353.3 |
| carboxy | CC(=O)CC(N)CC(=O)O | CC(=O)CC(N)[CH-]C(=O)O | 360.2 |
| methylsulfonyl | CC(=O)CC(N)CS(C)(=O)=O | CC(=O)CC(N)[CH-]S(C)(=O)=O | 362.1 |
| methoxycarbonyl | COC(=O)CC(N)CC(C)=O | COC(=O)[CH-]C(N)CC(C)=O | 363.1 |
| carbamoyl | CC(=O)CC(N)CC(N)=O | CC(=O)CC(N)[CH-]C(N)=O | 365.8 |
| cyano | CC(=O)CC(N)CC#N | CC(=O)CC(N)[CH-]C#N | 367.9 |

Proton affinity

| substituent | molecule | product | proton affinity (kcal/mol) |
| --- | --- | --- | --- |
| nitro | CSc1cc([N+](=O)[O-])[nH]n1 | CSc1cc([N+](=O)[O-])[nH][nH+]1 | 202.7 |
| cyano | CSc1cc(C#N)[nH]n1 | CSc1cc(C#N)[nH][nH+]1 | 204.0 |
| formyl | CSc1cc(C=O)[nH]n1 | CSc1cc(C=O)[nH][nH+]1 | 210.3 |
| fluoro | CSc1cc(F)[nH]n1 | CSc1cc(F)[nH][nH+]1 | 212.6 |
| bromo | CSc1cc(Br)[nH]n1 | CSc1cc(Br)[nH][nH+]1 | 213.9 |
| ethynyl | C#Cc1cc(SC)n[nH]1 | C#Cc1cc(SC)[nH+][nH]1 | 215.7 |
| mercapto | CSc1cc(S)[nH]n1 | CSc1cc(S)[nH][nH+]1 | 216.3 |
| hydroxy | CSc1cc(O)[nH]n1 | CSc1cc(O)[nH][nH+]1 | 220.2 |
| acetoxy | CSc1cc(OC(C)=O)[nH]n1 | CSc1cc(OC(C)=O)[nH][nH+]1 | 222.1 |
| methoxy | COc1cc(SC)n[nH]1 | COc1cc(SC)[nH+][nH]1 | 222.8 |
| isopropyl | CSc1cc(C(C)C)[nH]n1 | CSc1cc(C(C)C)[nH][nH+]1 | 223.2 |
| dimethylamino | CSc1cc(N(C)C)[nH]n1 | CSc1cc(N(C)C)[nH][nH+]1 | 231.3 |